## Geometry and vibrations of NC/C=C/c1cccs1, C7H9NS (calculated, isolated molecules, Å, at the energy minimum)

18
NC/C=C/c1cccs1
N -1.1845 2.1093 2.7498
C -1.7779 1.2676 1.7083
C -0.8552 0.9326 0.5769
C -0.4606 -0.3134 0.2862
C 0.4533 -0.7032 -0.7732
C 0.8489 -1.9813 -1.0798
C 1.7540 -2.0417 -2.1725
C 2.0326 -0.8063 -2.6812
S 1.1996 0.4315 -1.8373
H -0.9269 3.0089 2.3642
H -0.3257 1.6848 3.0768
H -2.6605 1.7877 1.3330
H -2.1280 0.3457 2.1734
H -0.4763 1.7686 -0.0056
H -0.8458 -1.1368 0.8797
H 0.4975 -2.8434 -0.5326
H 2.1756 -2.9547 -2.5622
H 2.6802 -0.5558 -3.5039

Harmonic vibrations (cm^-1): 45, 84, 113, 130, 255, 290, 339, 360, 459, 524, 586, 637, 691, 706, 765, 810, 848, 867, 872, 909, 914, 979, 1062, 1075, 1092, 1100, 1165, 1232, 1260, 1311, 1326, 1367, 1390, 1401, 1476, 1495, 1564, 1665, 1698, 3045, 3090, 3129, 3143, 3209, 3226, 3256, 3495, 3580
Zero-point energy: 383.0 kJ/mol
Entropy at 298.15 K (vibrations below 60 cm^-1 counted as 60): 397.8 J/(mol K)
Rotational constants (GHz): 4.175, 0.636, 0.572